Isomers, calculated (isolated molecules, 298.15 K):

C4H8FNO (±0.7 kJ/mol)

| isomer | enthalpy above the lowest of these (kJ/mol) |
| --- | --- |
| OCC[C@H]1C[N@@]1F | 7 |
| OCC[C@H]1C[N@]1F | 0 |

C11H15NOS (±1 kJ/mol)

| isomer | enthalpy above the lowest of these (kJ/mol) |
| --- | --- |
| CS[C@H]1COC[C@H](N)c2ccccc21 | 1 |
| CS[C@H]1COC[C@@H](N)c2ccccc21 | 0 |

C3H6BNO4 (±1.7 kJ/mol)

| isomer | enthalpy above the lowest of these (kJ/mol) |
| --- | --- |
| CC(=O)OCB[N+](=O)[O-] | 585 |
| O=[N+]([O-])[C@H]1C[C@@H]1B(O)O | 355 |
| O=CC/C(=N\O)B(O)O | 205 |
| NC(=O)CC(=O)B(O)O | 0 |

C13H12F3NO (±1.2 kJ/mol)

| isomer | enthalpy above the lowest of these (kJ/mol) |
| --- | --- |
| C=C(/C=C/NC(C)=O)c1ccc(C(F)(F)F)cc1 | 1 |
| C=C(/C=C\NC(C)=O)c1ccc(C(F)(F)F)cc1 | 0 |

C6H8ClNO4 (±0.9 kJ/mol)

| isomer | enthalpy above the lowest of these (kJ/mol) |
| --- | --- |
| O=C(O)C/C=N/OC(=O)CCCl | 3 |
| O=C(O)C/C=N\OC(=O)CCCl | 0 |

C16H22N2O2 (±1.3 kJ/mol)

| isomer | enthalpy above the lowest of these (kJ/mol) |
| --- | --- |
| O=[N+]([O-])c1cc(C[C@H]2CCC[C@@H]3CCCC[C@H]32)ccn1 | 34 |
| O=[N+]([O-])c1cc(C[C@H]2CCC[C@@H]3CCCC[C@@H]32)ccn1 | 30 |
| O=[N+]([O-])c1cc(C[C@H]2CCC[C@H]3CCCC[C@H]32)ccn1 | 8 |
| O=[N+]([O-])c1cc(C[C@H]2CCC[C@H]3CCCC[C@@H]32)ccn1 | 0 |